Calculated proton affinities (isolated molecules, 298.15 K, ±2 kJ/mol):

CC(C)CNC(=O)C(Cl)CS(C)(=O)=O:

ion formed: atom | proton affinity (kJ/mol)
CC(C)CNC(=[OH+])C(Cl)CS(C)(=O)=O: O | 914

O=C(NC(CO)C(F)(F)F)c1ccccc1:

OCC(NC(=[OH+])c1ccccc1)C(F)(F)F: O | 892

COC(=O)c1ccnc(N(C)C)c1:

COC(=O)c1cc[nH+]c(N(C)C)c1: N | 968
COC(=O)c1ccnc([NH+](C)C)c1: N | 930
COC(=[OH+])c1ccnc(N(C)C)c1: O | 847
C[OH+]C(=O)c1ccnc(N(C)C)c1: O | 763

O=C(O)CC(=O)C(O)c1ccc(C(F)(F)F)cc1:

O=C(O)CC(=[OH+])C(O)c1ccc(C(F)(F)F)cc1: O | 842
O=C(CC(O)=[OH+])C(O)c1ccc(C(F)(F)F)cc1: O | 841
O=C(O)CC(=O)C([OH2+])c1ccc(C(F)(F)F)cc1: O | 806

CCC(=O)C(C)=O:

CCC(=[OH+])C(C)=O: O | 800
CCC(=O)C(C)=[OH+]: O | 797

CSCC(=O)CS(C)(=O)=O:

CSCC(=[OH+])CS(C)(=O)=O: O | 848
C[SH+]CC(=O)CS(C)(=O)=O: S | 842
CSCC(=O)CS(C)(=O)=[OH+]: O | 834

ON=Cc1cc(B(O)O)nnn1:

ON=Cc1cc(B(O)O)[nH+]nn1: N | 917
ON=Cc1cc(B(O)O)n[nH+]n1: N | 904
ON=Cc1cc(B(O)O)nn[nH+]1: N | 892
O[NH+]=Cc1cc(B(O)O)nnn1: N | 865

COC(=O)c1ncncc1N=Cc1ncncn1:

COC(=O)c1[nH+]cncc1N=Cc1ncncn1: N | 930
COC(=O)c1ncncc1[NH+]=Cc1ncncn1: N | 926
COC(=O)c1nc[nH+]cc1N=Cc1ncncn1: N | 912
COC(=O)c1ncncc1N=Cc1ncnc[nH+]1: N | 908
COC(=O)c1ncncc1N=Cc1nc[nH+]cn1: N | 863

NCC=CC(=O)CCc1ccccc1:

[NH3+]CC=CC(=O)CCc1ccccc1: N | 969
NCC=CC(=[OH+])CCc1ccccc1: O | 890

CC(=O)OC(=O)COc1ccccc1:

CC(=O)OC(=[OH+])COc1ccccc1: O | 831
CC(=[OH+])OC(=O)COc1ccccc1: O | 823
CC(=O)OC(=O)C[OH+]c1ccccc1: O | 813

N#CCNC(=S)NCl:

N#CCNC(=[SH+])NCl: S | 848